Reaction enthalpies from bond strengths, calculated (gas phase, 298.15 K, bond dissociation enthalpies in kcal/mol, ±0.6 kcal/mol):

FC(F)(F)OC1CC(Br)N(C(F)(F)F)C1 + CCl -> C + FC(F)(F)OC1CN(C(F)(F)F)C(Cl)(Br)C1; broken H-C in FC(F)(F)OC1CC(Br)N(C(F)(F)F)C1 98.0, C-Cl in CCl 83.6; formed H-C in C 104.7, C-Cl in FC(F)(F)OC1CN(C(F)(F)F)C(Cl)(Br)C1 74.7; ΔH 181.6 - 179.4 = 2.2 kcal/mol